Bond dissociation enthalpy by substituent (computed, isolated molecules, 298.15 K, ±0.02 eV):

substituent: molecule, product, bond dissociation enthalpy (eV)
- fluoromethyl: CC(Cl)CCF, C[CH]CCF + [Cl], 3.719
- H: CC(C)Cl, C[CH]C + [Cl], 3.698
- 2-furyl: CC(Cl)Cc1ccco1, C[CH]Cc1ccco1 + [Cl], 3.732
- hydroxy: CC(Cl)CO, C[CH]CO + [Cl], 3.767
- allyl: C=CCCC(C)Cl, C=CCC[CH]C + [Cl], 3.732
- amino: CC(Cl)CN, C[CH]CN + [Cl], 3.765
- fluoro: CC(Cl)CF, C[CH]CF + [Cl], 3.681
- methyl: CCC(C)Cl, C[CH]CC + [Cl], 3.717
- 2-oxopropyl: CC(=O)CCC(C)Cl, C[CH]CCC(C)=O + [Cl], 3.772
- benzyl: CC(Cl)CCc1ccccc1, C[CH]CCc1ccccc1 + [Cl], 3.756
- methoxycarbonyl: COC(=O)CC(C)Cl, C[CH]CC(=O)OC + [Cl], 3.686
- propargyl: C#CCCC(C)Cl, C#CCC[CH]C + [Cl], 3.732
- methylthio: CSCC(C)Cl, C[CH]CSC + [Cl], 3.636
- aminomethyl: CC(Cl)CCN, C[CH]CCN + [Cl], 3.726
- carboxy: CC(Cl)CC(=O)O, C[CH]CC(=O)O + [Cl], 3.669
- methylsulfonyl: CC(Cl)CS(C)(=O)=O, C[CH]CS(C)(=O)=O + [Cl], 3.548
- propynyl: CC#CCC(C)Cl, CC#CC[CH]C + [Cl], 3.735

- methoxycarbonyl: C=CCNCC(=O)OC, C=C[CH]NCC(=O)OC + [H], 3.393
- chloro: C=CCNCCl, C=C[CH]NCCl + [H], 3.469
- H: C=CCNC, C=C[CH]NC + [H], 3.356
- aminomethyl: C=CCNCCN, C=C[CH]NCCN + [H], 3.306
- vinyl: C=CCNCC=C, C=C[CH]NCC=C + [H], 3.342
- acetoxy: C=CCNCOC(C)=O, C=C[CH]NCOC(C)=O + [H], 3.453
- isopropyl: C=CCNCC(C)C, C=C[CH]NCC(C)C + [H], 3.344
- carbamoyl: C=CCNCC(N)=O, C=C[CH]NCC(N)=O + [H], 3.408
- phenyl: C=CCNCc1ccccc1, C=C[CH]NCc1ccccc1 + [H], 3.375
- formyl: C=CCNCC=O, C=C[CH]NCC=O + [H], 3.433
- trifluoromethyl: C=CCNCC(F)(F)F, C=C[CH]NCC(F)(F)F + [H], 3.394
- nitro: C=CCNC[N+](=O)[O-], C=C[CH]NC[N+](=O)[O-] + [H], 3.498
- bromo: C=CCNCBr, C=C[CH]NCBr + [H], 3.510
- tert-butyl: C=CCNCC(C)(C)C, C=C[CH]NCC(C)(C)C + [H], 3.323
- hydroxy: C=CCNCO, C=C[CH]NCO + [H], 3.364
- hydroxymethyl: C=CCNCCO, C=C[CH]NCCO + [H], 3.467
- acetyl: C=CCNCC(C)=O, C=C[CH]NCC(C)=O + [H], 3.372
- ethynyl: C#CCNCC=C, C#CCN[CH]C=C + [H], 3.446
- benzyl: C=CCNCCc1ccccc1, C=C[CH]NCCc1ccccc1 + [H], 3.344
- amino: C=CCNCN, C=C[CH]NCN + [H], 3.342
- ethyl: C=CCNCCC, C=C[CH]NCCC + [H], 3.347
- dimethylamino: C=CCNCN(C)C, C=C[CH]NCN(C)C + [H], 3.341
- carboxy: C=CCNCC(=O)O, C=C[CH]NCC(=O)O + [H], 3.454
- mercapto: C=CCNCS, C=C[CH]NCS + [H], 3.406
- methylsulfonyl: C=CCNCS(C)(=O)=O, C=C[CH]NCS(C)(=O)=O + [H], 3.494
- cyclopropyl: C=CCNCC1CC1, C=C[CH]NCC1CC1 + [H], 3.352
- methylthio: C=CCNCSC, C=C[CH]NCSC + [H], 3.378
- methoxy: C=CCNCOC, C=C[CH]NCOC + [H], 3.375
- cyano: C=CCNCC#N, C=C[CH]NCC#N + [H], 3.487
- fluoro: C=CCNCF, C=C[CH]NCF + [H], 3.441
- methyl: C=CCNCC, C=C[CH]NCC + [H], 3.357

- hydroxymethyl: OCc1ccc(OO)cc1, OCc1[c]cc(OO)cc1 + [H], 4.918
- methylthio: CSc1ccc(OO)cc1, CSc1[c]cc(OO)cc1 + [H], 4.862
- tert-butyl: CC(C)(C)c1ccc(OO)cc1, CC(C)(C)c1[c]cc(OO)cc1 + [H], 4.826
- formyl: O=Cc1ccc(OO)cc1, O=Cc1[c]cc(OO)cc1 + [H], 4.908
- H: OOc1ccccc1, OOc1c[c]ccc1 + [H], 4.883
- cyano: N#Cc1ccc(OO)cc1, N#Cc1[c]cc(OO)cc1 + [H], 4.973
- isopropyl: CC(C)c1ccc(OO)cc1, CC(C)c1[c]cc(OO)cc1 + [H], 4.878
- methylsulfonyl: CS(=O)(=O)c1ccc(OO)cc1, CS(=O)(=O)c1[c]cc(OO)cc1 + [H], 4.972